Computed bond dissociation enthalpies (isolated molecules, 298.15 K, ±2 kJ/mol)

**CC(=O)CC(C)(O)O**

bond: radicals formed | bond dissociation enthalpy (kJ/mol)
- C-C: methyl radical, [CH3] + CC(O)(O)C[C]=O | 361.6
- C-C: acetyl radical, C[C]=O + [CH2]C(C)(O)O | 365.2
- C-C: [CH2]C(C)=O + C[C](O)O | 357.1
- C-C: CC(=O)C[C](O)O + methyl radical, [CH3] | 367.9
- C-O: C[C](O)CC(C)=O + hydroxyl radical, [OH] | 416.6
- C-H: [CH2]C(=O)CC(C)(O)O + hydrogen atom, [H] | 403.3
- C-H: CC(=O)[CH]C(C)(O)O + hydrogen atom, [H] | 400.4
- C-H: [CH2]C(O)(O)CC(C)=O + hydrogen atom, [H] | 432.8
- O-H: CC(=O)CC(C)([O])O + hydrogen atom, [H] | 455.0

**C=CC=CC(=O)P(C)C**

- C-C: vinyl radical, [CH]=C + [CH]=CC(=O)P(C)C | 481.2
- C-C: [CH]=CC=C + CP(C)[C]=O | 374.2
- C-P: C=CC=C[C]=O + C[P]C | 261.6
- C-P: C=CC=CC(=O)[P]C + methyl radical, [CH3] | 297.2
- C-H: [CH]=CC=CC(=O)P(C)C + hydrogen atom, [H] | 465.7
- C-H: C=[C]C=CC(=O)P(C)C + hydrogen atom, [H] | 401.8
- C-H: C=C[C]=CC(=O)P(C)C + hydrogen atom, [H] | 417.2
- C-H: C=CC=[C]C(=O)P(C)C + hydrogen atom, [H] | 454.4
- C-H: [CH2]P(C)C(=O)C=CC=C + hydrogen atom, [H] | 399.5